Computed reaction enthalpies from bond strengths (isolated molecules, 298.15 K, bond dissociation enthalpies in kJ/mol, ±2 kJ/mol)

CS(=O)(=O)CCCCN + O → CS(=O)(=O)CC(O)CCN + [H][H]; broken C-H in CS(=O)(=O)CCCCN 396, O-H in O 496; formed C-O in CS(=O)(=O)CC(O)CCN 400, H-H in [H][H] 435; ΔH 892 - 835 = 57 kJ/mol

O=C(CNCc1cc(C(O)C(=O)O)[nH]n1)c1nnns1 + CCl → CCNCc1cc(C(O)C(=O)O)[nH]n1 + O=C(Cl)c1nnns1; broken C-C in O=C(CNCc1cc(C(O)C(=O)O)[nH]n1)c1nnns1 349, C-Cl in CCl 350; formed C-C in CCNCc1cc(C(O)C(=O)O)[nH]n1 346, C-Cl in O=C(Cl)c1nnns1 347; ΔH 699 - 693 = 6 kJ/mol

Cc1ccc(CC=C[Si](C)(C)C)cc1 + ClCl → Cc1ccc(CC=C[Si](C)(C)C)c(Cl)c1 + Cl; broken C-H in Cc1ccc(CC=C[Si](C)(C)C)cc1 471, Cl-Cl in ClCl 242; formed C-Cl in Cc1ccc(CC=C[Si](C)(C)C)c(Cl)c1 408, H-Cl in Cl 431; ΔH 713 - 839 = -126 kJ/mol

CSSCC(C)C + C → CC + CCCSSC; broken C-C in CSSCC(C)C 364, C-H in C 438; formed C-C in CC 377, C-H in CCCSSC 406; ΔH 802 - 783 = 19 kJ/mol

CC(=O)NC1CCC(Cl)CC1 + [H][H] → O=CNC1CCC(Cl)CC1 + C; broken C-C in CC(=O)NC1CCC(Cl)CC1 370, H-H in [H][H] 435; formed C-H in O=CNC1CCC(Cl)CC1 394, C-H in C 438; ΔH 805 - 832 = -27 kJ/mol